Bonds broken and formed, computed (isolated molecules, 298.15 K, bond dissociation enthalpies in kcal/mol, ±0.5 kcal/mol)

SCOCC1CC1 + hydrogen sulfide, S → SCC1CC1 + OCS: ΔH -3.6 kcal/mol
  broken: C-O in SCOCC1CC1 83.4, S-H in hydrogen sulfide, S 90.9
  formed: C-S in SCC1CC1 72.3, O-H in OCS 105.6

CC(=O)NCOC(=O)NCCN + ammonia, N → NCN + CNC(=O)OCNC(C)=O: ΔH 9.3 kcal/mol
  broken: C-C in CC(=O)NCOC(=O)NCCN 78.2, N-H in ammonia, N 107.2
  formed: C-N in NCN 81.9, C-H in CNC(=O)OCNC(C)=O 94.2